**Geometry and vibrations, calculated (isolated molecules, Å, at the energy minimum)**

**NC(=O)[SiH2]OCO, C2H7NO3Si**

14
C2H7NO3Si
N -0.9547 1.0505 -2.1379
C -0.1763 0.6714 -1.1002
O 0.8362 1.3109 -0.8057
Si -0.6987 -0.8968 -0.1120
O -0.4764 -0.6346 1.4773
C 0.8174 -0.3399 1.9978
O 1.7989 -0.4363 1.0243
H -0.7078 1.8752 -2.6597
H -1.8264 0.5937 -2.3284
H 0.0155 -2.0481 -0.6834
H -2.1507 -1.0677 -0.3006
H 0.7660 0.6603 2.4291
H 1.0407 -1.0758 2.7649
H 1.7164 0.3372 0.4346

Vibrational wavenumbers, cm⁻¹: 53, 115, 138, 164, 219, 290, 322, 404, 471, 558, 628, 665, 724, 760, 786, 815, 909, 976, 1089, 1094, 1103, 1144, 1284, 1338, 1441, 1489, 1547, 1624, 1667, 2260, 2279, 3054, 3130, 3528, 3574, 3724
Zero-point energy: 64.9 kcal/mol
Entropy at 298.15 K (vibrations below 60 cm^-1 counted as 60): 379.3 J/(mol K)
Rotational constants (GHz): 3.689, 1.642, 1.264

**CCOCC(C)(C)c1cc([N+](=O)[O-])c(F)cc1Cl, C12H15ClFNO3**

33
C12H15ClFNO3
C 1.1143 0.6359 3.6918
C -0.1625 0.8522 2.9191
O 0.1545 0.9055 1.5392
C -0.9946 1.0667 0.7433
C -0.6338 1.1322 -0.7408
C -1.9536 1.4395 -1.4621
C 0.3697 2.2782 -0.9178
C -0.0601 -0.1979 -1.2368
C 0.0778 -1.2735 -0.3591
C 0.5819 -2.5056 -0.7446
N 0.7078 -3.5427 0.2775
O 1.5224 -4.4305 0.0867
O -0.0045 -3.4405 1.2674
C 0.9623 -2.7182 -2.0625
F 1.4114 -3.8867 -2.4967
C 0.8351 -1.6863 -2.9692
C 0.3412 -0.4522 -2.5598
Cl 0.2537 0.7332 -3.8231
H 1.5775 -0.3055 3.4031
H 1.8171 1.4434 3.4962
H 0.9065 0.6061 4.7602
H -0.6505 1.7873 3.2171
H -0.8715 0.0355 3.1012
H -1.7096 0.2536 0.9307
H -1.4981 2.0062 1.0037
H -1.8209 1.5227 -2.5357
H -2.3552 2.3862 -1.0991
H -2.6889 0.6581 -1.2669
H -0.0536 3.1889 -0.4908
H 0.5914 2.4677 -1.9630
H 1.2957 2.0574 -0.3916
H -0.1811 -1.1677 0.6797
H 1.1186 -1.8494 -3.9974

Vibrational wavenumbers, cm⁻¹: 34, 39, 40, 62, 71, 100, 138, 150, 179, 200, 207, 216, 225, 256, 265, 270, 278, 296, 317, 328, 362, 415, 438, 462, 480, 506, 532, 580, 620, 654, 692, 722, 736, 772, 826, 853, 875, 882, 914, 919, 946, 960, 985, 1018, 1053, 1071, 1137, 1146, 1155, 1168, 1190, 1208, 1230, 1258, 1277, 1302, 1309, 1310, 1328, 1380, 1386, 1403, 1409, 1414, 1425, 1456, 1491, 1494, 1501, 1508, 1509, 1516, 1525, 1528, 1541, 1585, 1622, 1667, 2968, 2985, 3008, 3019, 3039, 3045, 3050, 3107, 3123, 3131, 3136, 3159, 3162, 3225, 3263
Zero-point energy: 162.6 kcal/mol
Entropy at 298.15 K (vibrations below 60 cm^-1 counted as 60): 579.4 J/(mol K)
Rotational constants (GHz): 0.382, 0.344, 0.198

**c1cnc(CCc2cc3ccccc3cn2)nc1, C15H13N3**

31
C15H13N3
C -2.7758 -2.0177 1.4328
C -1.7456 -2.7198 0.8296
N -0.4641 -2.5278 1.1483
C -0.2145 -1.6128 2.0901
C 1.2201 -1.3514 2.4430
C 1.6023 0.1106 2.1762
C 1.4305 0.4518 0.7261
C 0.3579 1.1786 0.2737
C 0.1990 1.4189 -1.1105
C -0.8825 2.1495 -1.6604
C -0.9703 2.3337 -3.0168
C 0.0125 1.8032 -3.8843
C 1.0695 1.0942 -3.3748
C 1.1782 0.8895 -1.9797
C 2.2452 0.1592 -1.3981
N 2.3790 -0.0608 -0.1135
N -1.1353 -0.8838 2.7365
C -2.4061 -1.0963 2.4011
H -3.8087 -2.1798 1.1662
H -1.9432 -3.4604 0.0652
H 1.8486 -2.0150 1.8539
H 1.3683 -1.5706 3.5014
H 0.9793 0.7606 2.7890
H 2.6450 0.2593 2.4549
H -0.3708 1.5609 0.9772
H -1.6352 2.5552 -0.9977
H -1.7990 2.8901 -3.4320
H -0.0760 1.9593 -4.9499
H 1.8278 0.6828 -4.0281
H 3.0118 -0.2534 -2.0463
H -3.1477 -0.5078 2.9265

Vibrational wavenumbers, cm⁻¹: 14, 25, 32, 77, 122, 153, 182, 249, 289, 339, 384, 402, 404, 424, 471, 485, 508, 522, 555, 605, 632, 640, 698, 728, 760, 783, 797, 799, 810, 815, 866, 881, 895, 949, 958, 972, 976, 981, 1001, 1003, 1010, 1012, 1033, 1037, 1096, 1108, 1144, 1150, 1171, 1191, 1207, 1224, 1232, 1281, 1288, 1302, 1308, 1352, 1358, 1380, 1391, 1420, 1465, 1469, 1472, 1482, 1486, 1499, 1533, 1611, 1619, 1623, 1635, 1677, 3058, 3065, 3117, 3134, 3144, 3171, 3176, 3176, 3179, 3180, 3194, 3206, 3220
Zero-point energy: 156.5 kcal/mol
Entropy at 298.15 K (vibrations below 60 cm^-1 counted as 60): 491.5 J/(mol K)
Rotational constants (GHz): 0.733, 0.300, 0.254

**CS(=O)(=O)[C@@H]1CC[C@@H]2CNCN[C@]2(F)C1, C9H17FN2O2S**

32
C9H17FN2O2S
C -0.0400 1.1731 3.6820
S 0.0220 -0.4311 2.9429
O 1.4032 -0.7953 2.7886
O -0.8623 -1.2836 3.6849
C -0.6798 -0.2072 1.3152
C -0.8038 -1.5842 0.6653
C -1.4069 -1.4420 -0.7296
C -0.6205 -0.4827 -1.6210
C 0.7240 -1.0606 -2.0863
N 1.4990 -0.1313 -2.8974
C 1.6613 1.1363 -2.2108
N 0.4338 1.7653 -1.7173
C -0.3848 0.8610 -0.9368
F -1.6279 1.4879 -0.8226
C 0.1733 0.7311 0.4711
H 0.6233 1.8507 3.1538
H -1.0662 1.5304 3.6795
H 0.3048 1.0287 4.7033
H -1.6733 0.2157 1.4816
H 0.1861 -2.0425 0.6180
H -1.4276 -2.2269 1.2837
H -2.4320 -1.0795 -0.6370
H -1.4581 -2.4222 -1.2078
H -1.2103 -0.2636 -2.5173
H 0.5474 -1.9728 -2.6560
H 1.3379 -1.3388 -1.2266
H 1.0313 0.0189 -3.7834
H 2.3201 0.9689 -1.3585
H 2.1517 1.8439 -2.8741
H -0.1279 2.0684 -2.5062
H 1.1923 0.3454 0.4359
H 0.2098 1.7387 0.8830

Vibrational wavenumbers, cm⁻¹: 44, 58, 128, 139, 171, 192, 208, 219, 268, 285, 294, 323, 351, 378, 395, 436, 461, 477, 502, 511, 532, 544, 595, 646, 743, 768, 780, 795, 825, 865, 895, 909, 937, 962, 968, 983, 992, 1032, 1041, 1043, 1068, 1095, 1134, 1143, 1153, 1177, 1196, 1201, 1228, 1236, 1260, 1284, 1304, 1318, 1336, 1352, 1361, 1370, 1374, 1377, 1385, 1395, 1400, 1414, 1461, 1466, 1481, 1484, 1492, 1495, 1502, 1508, 1514, 3020, 3041, 3042, 3053, 3062, 3064, 3066, 3071, 3085, 3095, 3116, 3123, 3131, 3167, 3180, 3499, 3511
Zero-point energy: 171.5 kcal/mol
Entropy at 298.15 K (vibrations below 60 cm^-1 counted as 60): 484.6 J/(mol K)
Rotational constants (GHz): 1.016, 0.346, 0.336

**CS(=O)(=O)[C@@H]1CC[C@H]2CNCN[C@@]2(F)C1, C9H17FN2O2S**

32
C9H17FN2O2S
C -2.7719 2.7023 1.2625
S -2.0288 1.2740 1.9922
O -3.0486 0.2753 2.1474
O -1.2800 1.7153 3.1346
C -0.8584 0.7035 0.7694
C -1.5327 0.2615 -0.5231
C -0.4838 -0.2517 -1.5055
C 0.3524 -1.3891 -0.9238
C 1.4708 -1.8279 -1.8747
N 2.5605 -0.8621 -1.9728
C 3.0714 -0.5448 -0.6643
N 2.0122 -0.0546 0.2323
C 0.9548 -0.9850 0.4201
F 1.4504 -2.1798 1.0104
C -0.0770 -0.4495 1.3934
H -3.4142 3.1143 2.0373
H -1.9971 3.4171 0.9998
H -3.3632 2.4124 0.3999
H -0.1887 1.5480 0.5923
H -2.0846 1.0865 -0.9751
H -2.2527 -0.5252 -0.2888
H 0.1710 0.5757 -1.7880
H -0.9739 -0.6028 -2.4153
H -0.3021 -2.2422 -0.7261
H 1.0652 -2.0051 -2.8710
H 1.8963 -2.7673 -1.5202
H 2.2349 -0.0145 -2.4193
H 3.8265 0.2337 -0.7455
H 3.5397 -1.4477 -0.2635
H 2.3935 0.2206 1.1295
H -0.7617 -1.2600 1.6456
H 0.4199 -0.1310 2.3100

Vibrational wavenumbers, cm⁻¹: 42, 61, 129, 141, 166, 198, 212, 233, 239, 265, 280, 319, 349, 364, 398, 436, 457, 471, 492, 523, 539, 563, 602, 677, 734, 765, 783, 802, 846, 860, 868, 917, 929, 956, 966, 971, 987, 1015, 1026, 1057, 1072, 1097, 1128, 1132, 1169, 1176, 1189, 1212, 1224, 1245, 1268, 1278, 1309, 1326, 1342, 1350, 1357, 1365, 1371, 1376, 1386, 1396, 1404, 1424, 1461, 1466, 1484, 1491, 1493, 1500, 1505, 1513, 1523, 3030, 3036, 3044, 3045, 3054, 3059, 3064, 3066, 3083, 3099, 3101, 3113, 3117, 3167, 3181, 3519, 3527
Zero-point energy: 171.5 kcal/mol
Entropy at 298.15 K (vibrations below 60 cm^-1 counted as 60): 485.5 J/(mol K)
Rotational constants (GHz): 1.199, 0.320, 0.301

**CS(=O)(=O)[C@@H]1CC[C@H]2CNCN[C@]2(F)C1, C9H17FN2O2S**

32
C9H17FN2O2S
C 4.2098 0.5060 0.3781
S 2.9364 -0.5296 1.0336
O 2.7161 -0.1486 2.4006
O 3.2797 -1.8873 0.7187
C 1.4806 -0.1052 0.0885
C 1.0472 1.3400 0.3217
C -0.2596 1.6383 -0.4124
C -1.3539 0.6599 -0.0119
C -2.6812 0.9043 -0.7238
N -3.6875 -0.1029 -0.4011
C -3.1806 -1.4277 -0.6579
N -1.9278 -1.6859 0.0693
C -0.8959 -0.7744 -0.2524
F -0.5750 -0.8651 -1.6474
C 0.3863 -1.0951 0.4860
H 3.9915 1.5462 0.5981
H 5.1175 0.1957 0.8905
H 4.3039 0.3284 -0.6897
H 1.7536 -0.2695 -0.9558
H 0.9151 1.4919 1.3949
H 1.8231 2.0295 -0.0132
H -0.5798 2.6562 -0.1839
H -0.1035 1.5819 -1.4914
H -1.5228 0.7395 1.0671
H -2.5229 0.8871 -1.8041
H -3.0695 1.8895 -0.4655
H -3.9291 -0.0313 0.5803
H -3.9109 -2.1651 -0.3338
H -3.0383 -1.5253 -1.7375
H -1.6141 -2.6400 -0.0594
H 0.6968 -2.1144 0.2564
H 0.1946 -1.0272 1.5575

Vibrational wavenumbers, cm⁻¹: 42, 65, 126, 141, 167, 199, 211, 215, 240, 275, 292, 328, 332, 358, 390, 442, 451, 468, 502, 526, 540, 555, 582, 650, 714, 762, 790, 798, 824, 835, 878, 920, 933, 958, 964, 976, 986, 1022, 1032, 1065, 1087, 1104, 1135, 1155, 1165, 1178, 1180, 1223, 1237, 1248, 1260, 1273, 1296, 1319, 1337, 1352, 1354, 1367, 1374, 1381, 1386, 1394, 1411, 1430, 1461, 1466, 1487, 1491, 1495, 1501, 1505, 1508, 1522, 3024, 3029, 3041, 3043, 3046, 3061, 3063, 3070, 3086, 3096, 3100, 3114, 3119, 3166, 3180, 3509, 3525
Zero-point energy: 171.4 kcal/mol
Entropy at 298.15 K (vibrations below 60 cm^-1 counted as 60): 485.8 J/(mol K)
Rotational constants (GHz): 1.314, 0.310, 0.285